Calculated conformers of O=[N+]([O-])[C@@H]1CC[C@H](C(F)F)CC1 (isolated molecules, atoms numbered as in the SMILES, hydrogens last, ±0.004 eV)

conformer: shape | energy above the lowest (eV)
- 1: O1-N2-C4-C5 60°; C6-C7-C8-F9 175°; N2 on C4 equatorial; C8 on C7 axial | 0.000
- 2: O1-N2-C4-C5 36°; C6-C7-C8-F9 173° | 0.124
- 3: O1-N2-C4-C5 56°; C6-C7-C8-F9 -62° | 0.160